# Reaction enthalpies from bond strengths, computed (gas phase, 298.15 K, bond dissociation enthalpies in kJ/mol, ±2 kJ/mol)

COP(=O)(CCC(F)(F)F)OC + S -> COP(=O)(CS)OC + CC(F)(F)F
Broken: C-C in COP(=O)(CCC(F)(F)F)OC 390, S-H in S 380
Formed: C-S in COP(=O)(CS)OC 309, C-H in CC(F)(F)F 444
ΔH = 770 - 753 = 17 kJ/mol

COP(=O)(CCC=O)OC + Br -> O=CBr + CCP(=O)(OC)OC
Broken: C-C in COP(=O)(CCC=O)OC 352, Br-H in Br 365
Formed: C-Br in O=CBr 283, C-H in CCP(=O)(OC)OC 423
ΔH = 717 - 706 = 11 kJ/mol

COP(=O)(CCN)OC + Br -> COP(=O)(CBr)OC + CN
Broken: C-C in COP(=O)(CCN)OC 352, Br-H in Br 365
Formed: C-Br in COP(=O)(CBr)OC 283, C-H in CN 388
ΔH = 717 - 671 = 46 kJ/mol

COc1ccc(CCC2CO2)cc1 + O -> COc1ccc(CO)cc1 + CC1CO1
Broken: C-C in COc1ccc(CCC2CO2)cc1 315, O-H in O 496
Formed: C-O in COc1ccc(CO)cc1 339, C-H in CC1CO1 417
ΔH = 811 - 756 = 55 kJ/mol